Calculated reaction enthalpies from bond strengths (isolated molecules, 298.15 K, bond dissociation enthalpies in kJ/mol, from a machine-learned potential, ±2 kJ/mol):

NC(S)c1ccccc1 + methane (C) → toluene (Cc1ccccc1) + NCS; broken C-C in NC(S)c1ccccc1 386.5, C-H in methane (C) 438.0; formed C-C in toluene (Cc1ccccc1) 431.1, C-H in NCS 377.5; ΔH 824.5 - 808.6 = 15.9 kJ/mol

COC(=O)c1ccc(OP(=O)(OC)OC)o1 + hydrogen chloride (Cl) → COC(=O)c1ccc(Cl)o1 + COP(=O)(O)OC; broken C-O in COC(=O)c1ccc(OP(=O)(OC)OC)o1 465.6, Cl-H in hydrogen chloride (Cl) 431.1; formed C-Cl in COC(=O)c1ccc(Cl)o1 422.1, O-H in COP(=O)(O)OC 475.8; ΔH 896.7 - 897.9 = -1.2 kJ/mol

COC(=O)CC(=O)OC(=O)Cc1ccc(N)cc1 + methane (C) → Cc1ccc(N)cc1 + COC(=O)CC(=O)OC(C)=O; broken C-C in COC(=O)CC(=O)OC(=O)Cc1ccc(N)cc1 421.1, C-H in methane (C) 438.0; formed C-C in Cc1ccc(N)cc1 433.1, C-H in COC(=O)CC(=O)OC(C)=O 413.9; ΔH 859.1 - 847.0 = 12.1 kJ/mol

CCCC(O)CNC(C)=O + chloromethane (CCl) → methane (C) + CCCC(O)(Cl)CNC(C)=O; broken H-C in CCCC(O)CNC(C)=O 386.5, C-Cl in chloromethane (CCl) 349.7; formed H-C in methane (C) 438.0, C-Cl in CCCC(O)(Cl)CNC(C)=O 349.1; ΔH 736.2 - 787.1 = -50.9 kJ/mol

C=CCC=N + chlorine (ClCl) → N=CCCl + vinyl chloride (C=CCl); broken C-C in C=CCC=N 375.5, Cl-Cl in chlorine (ClCl) 242.0; formed C-Cl in N=CCCl 304.6, C-Cl in vinyl chloride (C=CCl) 396.0; ΔH 617.5 - 700.6 = -83.1 kJ/mol